# Isomers of C9H15FN2O2S, computed (gas phase, 298.15 K, ±0.2 kcal/mol)

{"isomer": "CO[C@@]1(F)[C@@H]2CCC[C@H]2N[C@@]1(S)/C=N/O", "relative_enthalpy_kcal_per_mol": 11.7}
{"isomer": "CO[C@@]1(F)[C@@H]2CCC[C@@H]2N[C@@]1(S)/C=N\\O", "relative_enthalpy_kcal_per_mol": 4.4}
{"isomer": "CO[C@@]1(F)[C@@H]2CCC[C@@H]2N[C@]1(S)/C=N\\O", "relative_enthalpy_kcal_per_mol": 0.5}
{"isomer": "CO[C@@]1(F)[C@@H]2CCC[C@@H]2N[C@]1(S)/C=N/O", "relative_enthalpy_kcal_per_mol": 0.0}